**Conformers, computed (isolated molecules, atoms numbered as in the SMILES, hydrogens last, ±0.1 kcal/mol)**

CC(=O)c1cn[nH]c1N(C)C(N)=O

conformer,shape,ΔE (kcal/mol)
1,C1-C2-C4-C5 12°; N7-C8-N9-C10 -144°; C8-N9-C11-N12 174°; N9-C11-N12-H22 -29°; hydrogen bond N7-H···O13 2.02 Å,0.00
2,C1-C2-C4-C5 11°; N7-C8-N9-C10 -39°; C8-N9-C11-N12 29°; N9-C11-N12-H22 172°; hydrogen bond N12-H···O3 1.85 Å,1.91
3,C1-C2-C4-C5 -5°; N7-C8-N9-C10 126°; C8-N9-C11-N12 0°; N9-C11-N12-H22 -167°,2.50

CC(C)(C(N)=O)c1cncc(SCc2ncc(F)s2)n1

conformer,shape,ΔE (kcal/mol)
1,C1-C2-C4-N5 151°; C2-C4-N5-H27 173°; C1-C2-C7-C8 -2°; C10-C11-S12-C13 173°; C11-S12-C13-C14 72°; hydrogen bond N5-H···N15 2.23 Å,0.00
2,C1-C2-C4-N5 62°; C2-C4-N5-H27 -179°; C1-C2-C7-C8 166°; C10-C11-S12-C13 158°; C11-S12-C13-C14 -76°; hydrogen bond N5-H···N15 2.16 Å,1.41
3,C1-C2-C4-N5 -94°; C2-C4-N5-H27 -176°; C1-C2-C7-C8 0°; C10-C11-S12-C13 178°; C11-S12-C13-C14 -69°,3.23

CN(C)[C@@H]1CCC[C@@H]1N(C)C

conformer,shape,ΔE (kcal/mol)
1,C1-N2-C4-C5 -54°; C7-C8-N9-C10 -61°,0.00
2,C1-N2-C4-C5 -172°; C7-C8-N9-C10 51°,0.93
3,C1-N2-C4-C5 -161°; C7-C8-N9-C10 -68°,2.39

CN(C)[C@@H]1CCC[C@H]1N(C)C

conformer,shape,ΔE (kcal/mol)
1,C1-N2-C4-C5 50°; C7-C8-N9-C10 -177°,0.00
2,C1-N2-C4-C5 -76°; C7-C8-N9-C10 -69°,1.28
3,C1-N2-C4-C5 -49°; C7-C8-N9-C10 -176°,1.67
4,C1-N2-C4-C5 -163°; C7-C8-N9-C10 -50°,2.27
5,C1-N2-C4-C5 -71°; C7-C8-N9-C10 -155°,2.30

C=C(C)C/C=C/C

conformer,shape,ΔE (kcal/mol)
1,C1-C2-C4-C5 112°; C2-C4-C5-C6 117°,0.00
2,C1-C2-C4-C5 -10°; C2-C4-C5-C6 117°,0.23
3,C1-C2-C4-C5 107°; C2-C4-C5-C6 -15°,0.70
4,C1-C2-C4-C5 118°; C2-C4-C5-C6 -116°,0.82

C=C(C)C/C=C\C

conformer,shape,ΔE (kcal/mol)
1,C1-C2-C4-C5 112°; C2-C4-C5-C6 111°,0.00
2,C1-C2-C4-C5 -11°; C2-C4-C5-C6 111°,0.24
3,C1-C2-C4-C5 -120°; C2-C4-C5-C6 93°,0.74